Calculated conformers (gas phase, atoms numbered as in the SMILES, hydrogens last, machine-learned potential, ±0.1 kcal/mol):

N#CC[C@H]1C=N1:

conformer: shape | relative energy (kcal/mol)
1: C2-C3-C4-C5 90° | 0.00
2: C2-C3-C4-C5 -148° | 0.68

NC[C@H]1C=N1:

1: H6-N1-C2-C3 179°; N1-C2-C3-C4 -14° | 0.00
2: H6-N1-C2-C3 62°; N1-C2-C3-C4 -138° | 0.59
3: H6-N1-C2-C3 -62°; N1-C2-C3-C4 -135° | 0.75
4: H6-N1-C2-C3 -55°; N1-C2-C3-C4 101° | 1.70

CC#C[C@H]1CC(=O)OC1=O:

1: differs in other angles | 0.00
2: differs in other angles | 0.23
3: differs in other angles | 0.24

CC(C)[C@H]1CC(=O)OC1=O:

1: C1-C2-C4-C5 69° | 0.00
2: C1-C2-C4-C5 173° | 0.21
3: C1-C2-C4-C5 175° | 0.93
4: C1-C2-C4-C5 67° | 1.10